# Conformers, computed (gas phase, atoms numbered as in the SMILES, hydrogens last, ±0.1 kcal/mol)

## CP(C)[C@@H]1CCC=C1[C@H]1CO1

conformer: shape, relative energy (kcal/mol)
1: C1-P2-C4-C5 -59°; C7-C8-C9-C10 -69°, 0.00
2: C1-P2-C4-C5 -174°; C7-C8-C9-C10 -65°, 0.28
3: C1-P2-C4-C5 176°; C7-C8-C9-C10 -61°, 0.72
4: C1-P2-C4-C5 39°; C7-C8-C9-C10 37°, 1.14

## C=C[C@@H](O)S/C=C/CC#N

1: C1-C2-C3-O4 -3°; C2-C3-O4-H15 176°; C2-C3-S5-C6 -59°; C3-S5-C6-C7 156°; C6-C7-C8-C9 124°, 0.00
2: C1-C2-C3-O4 1°; C2-C3-O4-H15 68°; C2-C3-S5-C6 170°; C3-S5-C6-C7 179°; C6-C7-C8-C9 -2°, 0.03
3: C1-C2-C3-O4 -4°; C2-C3-O4-H15 174°; C2-C3-S5-C6 -59°; C3-S5-C6-C7 173°; C6-C7-C8-C9 124°, 0.11
4: C1-C2-C3-O4 2°; C2-C3-O4-H15 64°; C2-C3-S5-C6 172°; C3-S5-C6-C7 -154°; C6-C7-C8-C9 -124°, 0.31
5: C1-C2-C3-O4 2°; C2-C3-O4-H15 65°; C2-C3-S5-C6 173°; C3-S5-C6-C7 -156°; C6-C7-C8-C9 117°, 0.41

## C=CCCO/C=C/CF

1: C1-C2-C3-C4 -115°; C2-C3-C4-O5 -175°; C3-C4-O5-C6 180°; C4-O5-C6-C7 1°; C6-C7-C8-F9 112°, 0.00
2: C1-C2-C3-C4 -120°; C2-C3-C4-O5 66°; C3-C4-O5-C6 -179°; C4-O5-C6-C7 1°; C6-C7-C8-F9 112°, 0.37
3: C1-C2-C3-C4 2°; C2-C3-C4-O5 -70°; C3-C4-O5-C6 179°; C4-O5-C6-C7 1°; C6-C7-C8-F9 112°, 0.74
4: C1-C2-C3-C4 115°; C2-C3-C4-O5 177°; C3-C4-O5-C6 82°; C4-O5-C6-C7 -2°; C6-C7-C8-F9 -111°, 1.19
5: C1-C2-C3-C4 122°; C2-C3-C4-O5 63°; C3-C4-O5-C6 80°; C4-O5-C6-C7 2°; C6-C7-C8-F9 112°, 1.25